Relaxed molecules: computed positions (Å); atoms in the order of the SMILES, hydrogens last

atom x y z
N1 -1.840 -1.730 -2.148
C2 -2.153 -2.360 -1.231
C3 -2.495 -3.138 -0.038
C4 -1.393 -3.030 1.017
C5 -1.313 -1.603 1.527
O6 -2.320 -1.017 1.888
N7 -0.075 -1.059 1.549
C8 0.155 0.341 1.866
C9 0.688 1.106 0.683
C10 1.834 1.888 0.793
C11 2.322 2.604 -0.294
C12 1.674 2.542 -1.527
N13 2.126 3.298 -2.610
C14 0.524 1.756 -1.642
C15 0.040 1.051 -0.552
H16 -3.423 -2.747 0.375
H17 -2.653 -4.174 -0.331
H18 -0.441 -3.375 0.615
H19 -1.657 -3.666 1.862
H20 0.670 -1.565 1.105
H21 0.851 0.419 2.701
H22 -0.808 0.731 2.192
H23 2.356 1.942 1.740
H24 3.212 3.211 -0.186
H25 3.109 3.511 -2.584
H26 1.856 2.932 -3.508
H27 0.008 1.695 -2.591
H28 -0.846 0.441 -0.673

Bonds of each atom but hydrogen, with their lengths:
N1: C2 1.156
C2: N1 1.156, C3 1.465
C3: C2 1.465, C4 1.529, H16 1.088, H17 1.088
C4: C3 1.529, C5 1.518, H18 1.089, H19 1.090
C5: C4 1.518, O6 1.220, N7 1.352
O6: C5 1.220
N7: C5 1.352, C8 1.454, H20 1.004
C8: N7 1.454, C9 1.506, H21 1.090, H22 1.089
C9: C8 1.506, C10 1.392, C15 1.396
C10: C9 1.392, C11 1.390, H23 1.083
C11: C10 1.390, C12 1.394, H24 1.083
C12: C11 1.394, N13 1.396, C14 1.398
N13: C12 1.396, H25 1.006, H26 1.007
C14: C12 1.398, C15 1.385, H27 1.082
C15: C9 1.396, C14 1.385, H28 1.082

Double bond: C5=O6
Triple bond: N1#C2
Aromatic bonds: C9:C10, C9:C15, C10:C11, C11:C12, C12:C14, C14:C15

SMILES: N#CCCC(=O)NCc1ccc(N)cc1


atom x y z
C1 -5.020 0.682 0.674
C2 -3.645 0.278 0.938
C3 -2.500 -0.035 1.165
C4 -1.167 -0.477 1.406
N5 -0.269 0.307 1.863
C6 1.000 -0.271 2.096
O7 1.163 -1.218 2.827
C8 2.120 0.433 1.364
C9 2.010 0.152 -0.114
C10 2.477 -1.057 -0.628
C11 2.340 -1.351 -1.979
C12 1.729 -0.438 -2.832
C13 1.256 0.768 -2.327
C14 1.394 1.060 -0.975
H15 -5.374 1.356 1.451
H16 -5.676 -0.185 0.639
H17 -5.082 1.199 -0.282
H18 -0.945 -1.521 1.179
H19 3.061 0.062 1.764
H20 2.041 1.504 1.550
H21 2.951 -1.770 0.037
H22 2.710 -2.289 -2.366
H23 1.623 -0.665 -3.884
H24 0.780 1.482 -2.985
H25 1.018 1.994 -0.580

Bonds of each atom but hydrogen, with their lengths:
C1: C2 1.457, H15 1.088, H16 1.088, H17 1.089
C2: C1 1.457, C3 1.209
C3: C2 1.209, C4 1.425
C4: C3 1.425, N5 1.277, H18 1.091
N5: C4 1.277, C6 1.414
C6: N5 1.414, O7 1.207, C8 1.512
O7: C6 1.207
C8: C6 1.512, C9 1.508, H19 1.088, H20 1.090
C9: C8 1.508, C10 1.394, C14 1.395
C10: C9 1.394, C11 1.389, H21 1.084
C11: C10 1.389, C12 1.391, H22 1.080
C12: C11 1.391, C13 1.390, H23 1.081
C13: C12 1.390, C14 1.390, H24 1.081
C14: C9 1.395, C13 1.390, H25 1.082

Double bonds: C4=N5, C6=O7
Triple bond: C2#C3
Aromatic bonds: C9:C10, C9:C14, C10:C11, C11:C12, C12:C13, C13:C14

C4=N5 E: C3 and C6 on opposite sides

SMILES: CC#C/C=N/C(=O)Cc1ccccc1


atom x y z
C1 0.405 4.761 -0.940
C2 -0.444 3.766 -1.198
C3 -1.071 2.891 -0.160
C4 -0.751 1.405 -0.339
C5 -1.537 0.559 0.658
C6 -1.234 -0.927 0.512
C7 0.266 -1.206 0.653
C8 0.569 -2.654 0.515
C9 1.138 -3.574 1.335
C10 1.152 -4.813 0.614
C11 0.591 -4.550 -0.589
O12 0.229 -3.241 -0.672
C13 1.054 -0.360 -0.352
C14 0.740 1.123 -0.197
H15 0.695 4.997 0.076
H16 0.827 5.363 -1.730
H17 -0.710 3.555 -2.228
H18 -0.745 3.211 0.835
H19 -2.157 3.015 -0.193
H20 -1.058 1.108 -1.351
H21 -1.280 0.886 1.671
H22 -2.608 0.737 0.532
H23 -1.787 -1.506 1.254
H24 -1.559 -1.273 -0.473
H25 0.577 -0.919 1.664
H26 1.501 -3.390 2.331
H27 1.527 -5.765 0.947
H28 0.385 -5.150 -1.455
H29 2.123 -0.540 -0.224
H30 0.793 -0.687 -1.361
H31 1.306 1.706 -0.926
H32 1.065 1.464 0.794

Bonds of each atom but hydrogen, with their lengths:
C1: C2 1.333, H15 1.083, H16 1.079
C2: C1 1.333, C3 1.495, H17 1.085
C3: C2 1.495, C4 1.531, H18 1.095, H19 1.094
C4: C3 1.531, C5 1.526, C14 1.524, H20 1.098
C5: C4 1.526, C6 1.524, H21 1.095, H22 1.093
C6: C5 1.524, C7 1.532, H23 1.092, H24 1.093
C7: C6 1.532, C8 1.486, C13 1.532, H25 1.096
C8: C7 1.486, C9 1.357, O12 1.367
C9: C8 1.357, C10 1.434, H26 1.076
C10: C9 1.434, C11 1.353, H27 1.076
C11: C10 1.353, O12 1.361, H28 1.073
O12: C8 1.367, C11 1.361
C13: C7 1.532, C14 1.524, H29 1.092, H30 1.092
C14: C4 1.524, C13 1.524, H31 1.092, H32 1.097

Double bond: C1=C2
Aromatic bonds: C8:C9, C8:O12, C9:C10, C10:C11, C11:O12

C7 [C@@H]: H25, C8, C13 clockwise seen from C6

SMILES: C=CC[C@@H]1CC[C@@H](c2ccco2)CC1


atom x y z
C1 1.421 -0.119 4.234
C2 0.816 0.696 3.120
O3 0.719 1.904 3.168
N4 0.357 -0.035 2.051
C5 -0.273 0.554 0.961
C6 -0.749 -0.125 -0.085
C7 -1.433 0.570 -1.207
O8 -0.647 0.559 -2.422
C9 -0.632 -0.613 -3.080
C10 0.206 -0.523 -4.320
O11 -1.214 -1.598 -2.701
H12 1.767 -1.096 3.903
H13 0.669 -0.260 5.009
H14 2.248 0.438 4.662
H15 0.461 -1.033 2.067
H16 -0.349 1.629 1.047
H17 -0.656 -1.202 -0.146
H18 -1.567 1.625 -0.985
H19 -2.397 0.113 -1.429
H20 0.120 -1.448 -4.879
H21 1.244 -0.354 -4.040
H22 -0.114 0.320 -4.927

Bonds of each atom but hydrogen, with their lengths:
C1: C2 1.507, H12 1.088, H13 1.089, H14 1.085
C2: C1 1.507, O3 1.213, N4 1.374
O3: C2 1.213
N4: C2 1.374, C5 1.390, H15 1.004
C5: N4 1.390, C6 1.335, H16 1.081
C6: C5 1.335, C7 1.487, H17 1.083
C7: C6 1.487, O8 1.447, H18 1.086, H19 1.090
O8: C7 1.447, C9 1.344
C9: O8 1.344, C10 1.499, O11 1.205
C10: C9 1.499, H20 1.084, H21 1.088, H22 1.087
O11: C9 1.205

Double bonds: C2=O3, C5=C6, C9=O11

C5=C6 E: N4 and C7 on opposite sides

SMILES: CC(=O)N/C=C/COC(C)=O


atom x y z
C1 -3.623 0.980 1.683
C2 -2.359 1.069 1.245
C3 -1.659 -0.022 0.599
C4 -0.386 0.071 0.164
C5 0.271 -1.047 -0.473
C6 1.532 -1.097 -0.943
C7 2.510 0.016 -0.899
N8 3.719 -0.292 -1.450
O9 2.295 1.114 -0.415
H10 -4.111 1.815 2.164
H11 -4.190 0.066 1.571
H12 -1.810 1.993 1.371
H13 -2.204 -0.952 0.470
H14 0.174 0.987 0.285
H15 -0.328 -1.946 -0.577
H16 1.871 -2.023 -1.394
H17 3.887 -1.165 -1.909
H18 4.413 0.430 -1.493

Bonds of each atom but hydrogen, with their lengths:
C1: C2 1.341, H10 1.080, H11 1.081
C2: C1 1.341, C3 1.448, H12 1.082
C3: C2 1.448, C4 1.348, H13 1.086
C4: C3 1.348, C5 1.445, H14 1.080
C5: C4 1.445, C6 1.347, H15 1.085
C6: C5 1.347, C7 1.482, H16 1.084
C7: C6 1.482, N8 1.364, O9 1.219
N8: C7 1.364, H17 1.001, H18 1.002
O9: C7 1.219

Double bonds: C1=C2, C3=C4, C5=C6, C7=O9

C3=C4 E: C2 and C5 on opposite sides
C5=C6 Z: C4 and C7 on the same side

SMILES: C=C/C=C/C=C\C(N)=O


atom x y z
C1 1.913 -2.261 -0.155
O2 0.892 -1.294 -0.250
C3 1.057 -0.261 0.699
B4 -0.054 0.823 0.609
C5 -1.183 0.687 -0.464
C6 -2.204 1.779 -0.477
F7 -1.649 2.978 -0.708
F8 -3.137 1.597 -1.425
F9 -2.855 1.867 0.692
H10 2.895 -1.815 -0.337
H11 1.718 -3.019 -0.908
H12 1.920 -2.729 0.834
H13 2.038 0.229 0.578
H14 1.074 -0.669 1.723
H15 -0.011 1.735 1.371
H16 -0.725 0.623 -1.455
H17 -1.691 -0.271 -0.328

Bonds of each atom but hydrogen, with their lengths:
C1: O2 1.409, H10 1.094, H11 1.086, H12 1.094
O2: C1 1.409, C3 1.412
C3: O2 1.412, B4 1.555, H13 1.103, H14 1.102
B4: C3 1.555, C5 1.563, H15 1.189
C5: B4 1.563, C6 1.495, H16 1.094, H17 1.093
C6: C5 1.495, F7 1.341, F8 1.343, F9 1.341
F7: C6 1.341
F8: C6 1.343
F9: C6 1.341

SMILES: COCBCC(F)(F)F


atom x y z
N1 -2.329 0.029 -2.179
C2 -1.570 -0.229 -1.345
C3 -0.597 -0.513 -0.302
C4 -0.478 0.482 0.882
C5 1.048 0.250 0.849
C6 0.899 -0.247 -0.605
H7 -0.743 -1.529 0.060
H8 -1.024 0.240 1.789
H9 -0.735 1.488 0.558
H10 1.691 1.108 1.024
H11 1.340 -0.559 1.516
H12 1.497 -1.093 -0.931
H13 1.002 0.569 -1.317

Bonds of each atom but hydrogen, with their lengths:
N1: C2 1.157
C2: N1 1.157, C3 1.454
C3: C2 1.454, C4 1.551, C6 1.549, H7 1.088
C4: C3 1.551, C5 1.544, H8 1.086, H9 1.088
C5: C4 1.544, C6 1.544, H10 1.086, H11 1.088
C6: C3 1.549, C5 1.544, H12 1.086, H13 1.088

Triple bond: N1#C2

SMILES: N#CC1CCC1


atom x y z
C1 3.037 -0.046 -2.259
C2 1.750 0.310 -2.146
C3 0.990 0.054 -0.936
C4 -0.296 0.402 -0.705
Si5 -1.461 1.332 -1.849
C6 -0.948 0.131 0.600
O7 -2.044 0.643 0.801
C8 -0.323 -0.728 1.635
C9 -0.559 -0.323 3.076
C10 -1.276 -1.500 2.524
H11 3.553 -0.538 -1.445
H12 3.599 0.147 -3.161
H13 1.251 0.802 -2.969
H14 1.550 -0.454 -0.157
H15 -0.837 1.462 -3.182
H16 -1.721 2.686 -1.333
H17 -2.719 0.583 -2.003
H18 0.617 -1.202 1.408
H19 0.253 -0.486 3.767
H20 -1.133 0.582 3.213
H21 -0.961 -2.485 2.826
H22 -2.324 -1.376 2.295

Bonds of each atom but hydrogen, with their lengths:
C1: C2 1.340, H11 1.082, H12 1.080
C2: C1 1.340, C3 1.452, H13 1.081
C3: C2 1.452, C4 1.352, H14 1.086
C4: C3 1.352, Si5 1.879, C6 1.484
Si5: C4 1.879, H15 1.478, H16 1.472, H17 1.472
C6: C4 1.484, O7 1.226, C8 1.483
O7: C6 1.226
C8: C6 1.483, C9 1.515, C10 1.515, H18 1.077
C9: C8 1.515, C10 1.485, H19 1.079, H20 1.080
C10: C8 1.515, C9 1.485, H21 1.077, H22 1.080

Double bonds: C1=C2, C3=C4, C6=O7

C3=C4 Z: C2 and Si5 on the same side

SMILES: C=C/C=C(\[SiH3])C(=O)C1CC1